A distorted molecule: calculated positions (Å) and forces (eV/Å, ±0.009); atoms in the order of the SMILES, hydrogens last

**C=CC(=C=O)CCO**

Energy above the relaxed shape: 8.57 eV

C1: at (-0.58, 2.05, 0.08); force (-0.98, -1.91, 1.18)
C2: at (-1.46, 0.78, -0.09); force (2.84, 16.80, -0.08)
C3: at (-0.85, -0.26, 0.13); force (-1.09, -13.23, 1.25)
C4: at (-1.73, -1.34, -0.15); force (10.30, 11.83, 2.81)
O5: at (-2.27, -2.24, -0.24); force (-7.97, -11.98, -1.80)
C6: at (0.45, -0.51, 0.77); force (-7.04, -5.56, 6.38)
C7: at (1.33, -0.37, -0.15); force (10.77, -10.06, -1.35)
O8: at (1.39, -1.43, -1.12); force (3.92, -0.85, 3.92)
H9: at (-0.91, 3.12, -0.08); force (0.05, -1.72, 0.17)
H10: at (0.40, 1.95, 0.71); force (-1.93, 0.34, -1.48)
H11: at (-2.26, 1.15, -0.56); force (-3.62, -0.13, -1.79)
H12: at (0.57, 0.15, 1.52); force (0.25, 1.76, 2.57)
H13: at (0.61, -1.77, 1.32); force (-1.03, 3.86, -1.73)
H14: at (1.72, 0.35, -0.57); force (2.58, 8.43, -3.83)
H15: at (2.45, -0.78, 0.56); force (-2.32, 1.52, -1.95)
H16: at (0.73, -1.29, -1.68); force (-4.74, 0.89, -4.27)